Enthalpies of isomers, computed (isolated molecules, 298.15 K)

C7H9NO (±0.19 kcal/mol)

| isomer | ΔH relative to the lowest isomer listed (kcal/mol) |
| --- | --- |
| N#CC[C@H]1O[C@@H]1C1CC1 | 0.0 |
| N#CC[C@H]1O[C@H]1C1CC1 | 1.1 |

C7H11NO2 (±0.2 kcal/mol)

| isomer | ΔH relative to the lowest isomer listed (kcal/mol) |
| --- | --- |
| C=C(/C=C/OC)NC(C)=O | 1.4 |
| C=C(/C=C\OC)NC(C)=O | 0.0 |

C4H9NOS (±0.17 kcal/mol)

| isomer | ΔH relative to the lowest isomer listed (kcal/mol) |
| --- | --- |
| C/N=C(\CS)OC | 0.0 |
| C/N=C(/CS)OC | 3.4 |

C8H15NO (±0.2 kcal/mol)

| isomer | ΔH relative to the lowest isomer listed (kcal/mol) |
| --- | --- |
| NCC/C(O)=C/C1CCC1 | 0.0 |
| NCC/C(O)=C\C1CCC1 | 1.8 |

C16H21N3Si (±0.3 kcal/mol)

| isomer | ΔH relative to the lowest isomer listed (kcal/mol) |
| --- | --- |
| C[Si](C)(C)[C@]1(/C=C\c2ccccc2)CCc2nn[nH]c21 | 1.8 |
| C[Si](C)(C)[C@]1(/C=C/c2ccccc2)CCc2nn[nH]c21 | 0.0 |

C7H11NO3 (±0.2 kcal/mol)

| isomer | ΔH relative to the lowest isomer listed (kcal/mol) |
| --- | --- |
| C=C[C@H](N/C=C\O)C(=O)OC | 0.0 |
| C=C[C@H](N/C=C/O)C(=O)OC | 3.1 |

C8H8FNO (±0.2 kcal/mol)

| isomer | ΔH relative to the lowest isomer listed (kcal/mol) |
| --- | --- |
| Nc1ccc([C@H]2O[C@H]2F)cc1 | 1.0 |
| Nc1ccc([C@H]2O[C@@H]2F)cc1 | 0.0 |

C9H20O (±0.5 kcal/mol)

| isomer | ΔH relative to the lowest isomer listed (kcal/mol) |
| --- | --- |
| COCC(C)(C)C(C)(C)C | 9.0 |
| COC(C)(C)CC(C)(C)C | 6.7 |
| C[C@H](CCCO)C(C)(C)C | 0.4 |
| CC(C)(C)CC(C)(C)CO | 0.0 |
| CC(C)(C)C(C)(C)CCO | 1.8 |